# Conformers, calculated (isolated molecules, atoms numbered as in the SMILES, hydrogens last, machine-learned potential, ±0.004 eV)

## COC(=O)Nc1cc(C(N)=O)ccc1CNc1nnns1

conformer,shape,relative energy (eV)
1,C1-O2-C3-O4 0°; O2-C3-N5-C6 -180°; C3-N5-C6-C7 21°; C7-C8-C9-N10 -19°; C8-C9-N10-H27 -173°,0.000
2,C1-O2-C3-O4 1°; O2-C3-N5-C6 174°; C3-N5-C6-C7 -4°; C7-C8-C9-N10 -13°; C8-C9-N10-H27 -14°,0.002
3,C1-O2-C3-O4 1°; O2-C3-N5-C6 175°; C3-N5-C6-C7 -31°; C7-C8-C9-N10 156°; C8-C9-N10-H27 -23°; hydrogen bond N5-H···N18 1.99 Å,0.014
4,C1-O2-C3-O4 1°; O2-C3-N5-C6 -168°; C3-N5-C6-C7 114°; C7-C8-C9-N10 21°; C8-C9-N10-H27 172°; hydrogen bond N16-H···O4 2.01 Å,0.019
5,C1-O2-C3-O4 0°; O2-C3-N5-C6 173°; C3-N5-C6-C7 -10°; C7-C8-C9-N10 -12°; C8-C9-N10-H27 -15°,0.115

## CN(C)/C(O)=C/C(=O)Cc1ccc(F)cc1

conformer,shape,relative energy (eV)
1,C1-N2-C4-O5 -177°; N2-C4-O5-H23 -179°; C4-C6-C7-O8 -1°; C6-C7-C9-C10 -96°; C7-C9-C10-C11 -65°; hydrogen bond O5-H···O8 1.48 Å,0.000
2,C1-N2-C4-O5 -6°; N2-C4-O5-H23 -180°; C4-C6-C7-O8 -1°; C6-C7-C9-C10 -99°; C7-C9-C10-C11 -67°; hydrogen bond O5-H···O8 1.47 Å,0.000
3,C1-N2-C4-O5 -179°; N2-C4-O5-H23 179°; C4-C6-C7-O8 0°; C6-C7-C9-C10 -95°; C7-C9-C10-C11 -61°; hydrogen bond O5-H···O8 1.48 Å,0.001
4,C1-N2-C4-O5 -176°; N2-C4-O5-H23 -178°; C4-C6-C7-O8 1°; C6-C7-C9-C10 56°; C7-C9-C10-C11 -112°; hydrogen bond O5-H···O8 1.51 Å,0.017

## C#CC(O)(O)COC

conformer,shape,relative energy (eV)
1,C2-C3-O4-H10 160°; C2-C3-O5-H11 64°; C2-C3-C6-O7 -167°; C3-C6-O7-C8 -94°; hydrogen bond O4-H···O7 2.13 Å,0.000
2,C2-C3-O4-H10 164°; C2-C3-O5-H11 64°; C2-C3-C6-O7 -167°; C3-C6-O7-C8 176°; hydrogen bond O4-H···O7 2.10 Å,0.027
3,C2-C3-O4-H10 165°; C2-C3-O5-H11 -164°; C2-C3-C6-O7 180°; C3-C6-O7-C8 180°; hydrogen bond O4-H···O7 2.24 Å; hydrogen bond O5-H···O7 2.23 Å,0.066
4,C2-C3-O4-H10 76°; C2-C3-O5-H11 53°; C2-C3-C6-O7 -69°; C3-C6-O7-C8 -179°; hydrogen bond O4-H···O7 2.19 Å,0.068

16
C#CC(O)(O)COC conformer 1, 0.000 eV
C 2.14 2.28 -1.05
C 1.51 1.28 -0.82
C 0.68 0.11 -0.52
O 1.51 -1.02 -0.50
O -0.35 -0.03 -1.47
C -0.01 0.26 0.84
O -0.54 -0.97 1.26
C -1.91 -1.15 0.92
H 2.71 3.15 -1.26
H 1.01 -1.69 -0.01
H 0.07 -0.19 -2.32
H -0.77 1.04 0.78
H 0.75 0.55 1.57
H -2.21 -2.10 1.36
H -2.52 -0.35 1.35
H -2.06 -1.18 -0.15

16
C#CC(O)(O)COC conformer 2, 0.027 eV
C 0.89 0.90 -3.04
C 0.32 0.37 -2.12
C -0.39 -0.21 -0.97
O -0.24 -1.60 -1.04
O -1.75 0.17 -0.98
C 0.19 0.32 0.34
O -0.31 -0.49 1.37
C 0.23 -0.14 2.62
H 1.40 1.34 -3.86
H -0.48 -1.92 -0.16
H -2.14 -0.22 -1.77
H -0.11 1.37 0.47
H 1.28 0.26 0.29
H -0.19 -0.81 3.36
H 1.32 -0.23 2.62
H -0.03 0.89 2.88

16
C#CC(O)(O)COC conformer 3, 0.066 eV
C -1.65 1.58 -2.50
C -1.18 0.70 -1.82
C -0.58 -0.31 -0.95
O 0.35 -1.04 -1.70
O -1.61 -1.13 -0.46
C 0.13 0.36 0.23
O 0.65 -0.70 1.00
C 1.36 -0.24 2.14
H -2.07 2.34 -3.11
H 0.89 -1.53 -1.07
H -1.25 -1.61 0.29
H -0.59 0.95 0.81
H 0.93 1.01 -0.14
H 1.72 -1.11 2.67
H 2.20 0.38 1.84
H 0.70 0.34 2.79

16
C#CC(O)(O)COC conformer 4, 0.068 eV
C 2.35 -0.58 -1.61
C 1.56 0.12 -1.04
C 0.59 0.99 -0.32
O -0.29 1.58 -1.24
O 1.25 2.00 0.37
C -0.18 0.20 0.72
O -1.03 -0.67 0.03
C -1.83 -1.44 0.91
H 3.05 -1.19 -2.13
H -0.92 0.89 -1.49
H 1.83 2.45 -0.26
H -0.75 0.93 1.31
H 0.51 -0.34 1.37
H -2.46 -2.07 0.30
H -1.21 -2.07 1.55
H -2.45 -0.80 1.53